A distorted molecule: calculated positions (Å) and forces (eV/Å, ±0.009); atoms in the order of the SMILES, hydrogens last

## O=C(CCCO)C(=O)Cc1ccco1

Energy above the relaxed shape: 0.574 eV

{"atoms": ["O", "C", "C", "C", "C", "O", "C", "O", "C", "C", "C", "C", "C", "O", "H", "H", "H", "H", "H", "H", "H", "H", "H", "H", "H", "H"],
 "positions": [[-0.296, -1.265, -2.732], [-0.935, -0.698, -1.835], [-2.362, -0.967, -1.489], [-2.442, -1.904, -0.329], [-1.706, -1.415, 0.957], [-0.325, -1.438, 0.699], [-0.165, 0.452, -1.038], [-0.85, 1.307, -0.556], [1.304, 0.38, -1.072], [1.874, 1.116, 0.078], [2.663, 2.25, 0.192], [2.84, 2.41, 1.665], [2.175, 1.424, 2.216], [1.573, 0.574, 1.335], [-2.834, -1.39, -2.386], [-2.824, 0.006, -1.253], [-3.534, -2.077, -0.062], [-2.033, -2.933, -0.523], [-2.053, -0.389, 1.167], [-1.963, -2.046, 1.827], [0.134, -0.894, 1.311], [1.589, -0.697, -1.07], [1.679, 0.835, -1.987], [2.982, 2.856, -0.608], [3.388, 3.236, 2.084], [2.102, 1.155, 3.29]],
 "forces": [[-1.282, 0.744, 1.411], [2.564, 0.019, -1.275], [0.096, 0.679, -0.919], [-0.816, -1.725, 2.293], [-1.25, 0.228, -0.505], [-0.266, -0.901, -0.836], [-2.26, -1.749, -1.462], [-0.025, 1.01, 0.649], [1.095, -0.528, 0.416], [0.929, 0.731, 0.427], [-1.596, -2.274, 2.185], [0.773, 1.644, -3.145], [-0.661, -1.699, 2.956], [0.706, 1.18, -0.981], [0.085, 0.095, 0.333], [0.045, -0.438, 0.027], [1.243, 0.279, -0.245], [-0.261, 0.987, -0.298], [0.2, -0.219, 0.049], [0.075, 0.11, -0.425], [0.593, 0.72, 0.816], [-0.08, 0.799, -0.067], [-0.08, -0.109, -0.148], [0.379, 0.515, -0.551], [-0.067, -0.246, 0.411], [-0.14, 0.151, -1.116]]}

Bond to hydrogen, length, relaxed length, force on H away from its neighbour:
C3–H15 1.098 1.089 -0.345
C3–H16 1.103 1.090 -0.400
C4–H17 1.137 1.090 -1.293
C4–H18 1.124 1.091 -0.947
C5–H19 1.103 1.094 -0.257
C5–H20 1.105 1.093 -0.415
O6–H21 0.939 0.962 1.239
C9–H22 1.114 1.088 -0.793
C9–H23 1.089 1.091 0.051
C11–H24 1.053 1.076 0.830
C12–H25 1.076 1.074 -0.063
C13–H26 1.110 1.074 -1.108